Distorted molecules: calculated positions (Å) and forces (meV/Å, ±9); atoms in the order of the SMILES, hydrogens last

## O=C=C[N+](=O)[O-]

Energy above the relaxed shape: 372 meV

Positions:
O1 1.351 -0.315 -1.991
C2 0.792 0.070 -1.067
C3 0.158 0.554 -0.003
N4 -0.634 -0.381 0.727
O5 -1.220 0.031 1.713
O6 -0.663 -1.442 0.336
H7 0.219 1.575 0.319

Forces:
O1 72 -87 -135
C2 -85 205 190
C3 259 612 -97
N4 271 6673 2308
O5 -269 651 643
O6 -291 -8092 -2865
H7 43 38 -44

## C#CC[C@H]1NC(=O)[C@H]1CC(C)=O

Energy above the relaxed shape: 336 meV

Positions:
C1 1.105 0.837 3.982
C2 0.965 0.514 2.849
C3 0.742 0.119 1.448
C4 -0.754 -0.049 1.158
N5 -1.557 1.168 1.347
C6 -2.041 1.156 0.047
O7 -2.767 1.919 -0.492
C8 -1.232 -0.118 -0.314
C9 -0.278 0.018 -1.451
C10 0.592 -1.181 -1.683
C11 1.379 -1.204 -2.968
O12 0.541 -2.131 -0.926
H13 1.205 1.055 5.039
H14 1.104 0.937 0.836
H15 1.306 -0.793 1.179
H16 -1.069 -0.924 1.780
H17 -1.734 1.732 2.144
H18 -1.905 -0.931 -0.493
H19 0.425 0.909 -1.296
H20 -0.855 0.317 -2.384
H21 1.934 -0.259 -3.091
H22 0.726 -1.277 -3.788
H23 2.105 -1.973 -2.940

Forces:
C1 220 594 2843
C2 -321 -889 -2271
C3 61 261 -20
C4 471 -1150 1229
N5 453 -1441 -1512
C6 1045 -71 1457
O7 -1024 696 -1172
C8 -475 780 748
C9 646 2192 -861
C10 -774 -707 -425
C11 940 1497 1338
O12 361 239 -65
H13 -19 -70 -865
H14 275 162 -268
H15 -381 392 244
H16 -177 718 -563
H17 -187 377 496
H18 -303 -590 19
H19 -830 -1005 -161
H20 720 -546 907
H21 -301 -177 57
H22 -860 -289 -1048
H23 458 -977 -109

## CSN1CC1

Energy above the relaxed shape: 632 meV

Positions:
C1 2.146 -0.214 -0.206
S2 0.835 0.987 -0.396
N3 -0.472 -0.137 -0.532
C4 -1.865 0.478 -0.423
C5 -1.231 -0.354 0.716
H6 2.050 -0.754 0.734
H7 3.082 0.343 -0.208
H8 2.132 -0.907 -1.042
H9 -1.764 1.586 -0.157
H10 -2.551 0.165 -1.002
H11 -1.611 -1.358 0.828
H12 -0.847 0.121 1.608

Forces:
C1 -34 -60 36
S2 -283 197 -81
N3 -1162 -336 37
C4 7571 3695 6391
C5 -715 275 -1561
H6 8 4 -28
H7 -31 9 10
H8 3 -14 -16
H9 -682 -1582 -743
H10 -4611 -2312 -4052
H11 167 -114 63
H12 -230 238 -56